Calculated bonds broken and formed (isolated molecules, 298.15 K, bond dissociation enthalpies in kcal/mol, ±0.6 kcal/mol)

CC(C)(C)CC=C=CC1CCC1 + OO → OCC=C=CC1CCC1 + CC(C)(C)O; broken C-C in CC(C)(C)CC=C=CC1CCC1 74.4, O-O in OO 50.1; formed C-O in OCC=C=CC1CCC1 81.3, C-O in CC(C)(C)O 96.1; ΔH 124.5 - 177.4 = -52.9 kcal/mol

CC(C)(C)CC=C=COC(F)(F)F + CCl → C + CC(C)(CCl)CC=C=COC(F)(F)F; broken H-C in CC(C)(C)CC=C=COC(F)(F)F 102.7, C-Cl in CCl 83.6; formed H-C in C 104.7, C-Cl in CC(C)(CCl)CC=C=COC(F)(F)F 86.0; ΔH 186.3 - 190.7 = -4.4 kcal/mol

CC(C)C=C=CCN(C)C + OO → CC(C)O + CN(C)CC=C=CO; broken C-C in CC(C)C=C=CCN(C)C 78.1, O-O in OO 50.1; formed C-O in CC(C)O 95.4, C-O in CN(C)CC=C=CO 84.0; ΔH 128.2 - 179.4 = -51.2 kcal/mol